Computed reaction thermochemistry (gas phase, 298.15 K, ±0.8 kcal/mol)

| reaction | heat of reaction (kcal/mol) | ΔG (kcal/mol) |
| --- | --- | --- |
| COc1c(N(C)C)ccnc1Cl + hydrogen chloride (Cl) = COc1cnccc1N(C)C + chlorine (ClCl) | 29.6 | 29.6 |
| COc1cnccc1N(C)CCl + hydrogen chloride (Cl) = COc1cnccc1N(C)C + chlorine (ClCl) | 33.4 | 32.8 |
| COc1cnc([N+](=O)[O-])cc1N(C)C + water (O) = COc1cnccc1N(C)C + nitric acid (O[N+](=O)[O-]) | 30.8 | 29.5 |
| COc1cncc([N+](=O)[O-])c1N(C)C + water (O) = COc1cnccc1N(C)C + nitric acid (O[N+](=O)[O-]) | 21.9 | 21.1 |
| COc1cnc(Cl)cc1NC(C)=O + hydrogen chloride (Cl) = COc1cnccc1NC(C)=O + chlorine (ClCl) | 30.4 | 29.9 |
| CC(=O)Nc1ccncc1OCCl + hydrogen chloride (Cl) = COc1cnccc1NC(C)=O + chlorine (ClCl) | 29.0 | 28.2 |
| COc1c(NC(C)=O)ccnc1Cl + hydrogen chloride (Cl) = COc1cnccc1NC(C)=O + chlorine (ClCl) | 28.2 | 27.7 |
| acetic acid (CC(=O)O) + COc1cnccc1N = COc1cnccc1NC(C)=O + water (O) | -1.2 | 0.1 |